Computed geometry and vibrations of C=C(C)C[C@H](F)OC(C)=O, C7H11FO2 (gas phase, Å, at the energy minimum):

Vibrational wavenumbers, cm⁻¹: 19, 36, 56, 90, 117, 164, 187, 208, 307, 384, 403, 412, 484, 529, 559, 614, 660, 726, 842, 869, 923, 960, 993, 1004, 1036, 1055, 1073, 1087, 1099, 1149, 1245, 1260, 1303, 1342, 1402, 1412, 1423, 1428, 1455, 1479, 1480, 1486, 1495, 1503, 1709, 1824, 3030, 3050, 3067, 3088, 3110, 3130, 3136, 3142, 3146, 3185, 3235
Zero-point energy: 452 kJ/mol
Entropy at 298.15 K (vibrations below 60 cm^-1 counted as 60): 445.6 J/(mol K)
Rotational constants (GHz): 1.766, 0.858, 0.739

21
C=C(C)C[C@H](F)OC(C)=O C7H11FO2
C 2.4231 0.4841 0.1161
C 1.2750 1.0818 0.4374
C 0.8100 2.3373 -0.2404
C 0.3863 0.5260 1.5159
C -0.9387 0.0340 0.9861
F -1.7243 -0.3682 2.0395
O -0.7022 -1.0873 0.1776
C -1.6175 -1.3357 -0.8028
C -1.2587 -2.5905 -1.5337
O -2.5575 -0.6266 -1.0286
H 2.7431 -0.4200 0.6149
H 3.0689 0.8888 -0.6510
H 0.6473 3.1317 0.4900
H -0.1372 2.1833 -0.7605
H 1.5407 2.6815 -0.9685
H 0.8697 -0.3060 2.0266
H 0.1640 1.2977 2.2560
H -1.5056 0.7765 0.4312
H -1.2478 -3.4238 -0.8344
H -0.2579 -2.4949 -1.9495
H -1.9806 -2.7695 -2.3216